Computed heats of reaction (isolated molecules, 298.15 K, machine-learned potential, ±0.8 kcal/mol)

reaction: reaction enthalpy (kcal/mol); Gibbs energy of reaction (kcal/mol)
- CC(=O)ON1CCN(c2ccccc2)CC1 + ClCl → CC(=O)ON1CCN(c2ccccc2Cl)CC1 + Cl: -28.6; -27.8
- CC(=O)ON1CCN(c2ccccc2)CC1 + ClCl → CC(=O)ON1CCN(c2ccccc2)C(Cl)C1 + Cl: -32.0; -31.4
- CC(=O)ON1CCN(c2ccccc2)CC1 + ClCl → O=C(CCl)ON1CCN(c2ccccc2)CC1 + Cl: -22.7; -21.5
- CC(=O)ON1CCN(c2ccccc2)CC1 + ClCl → CC(=O)ON1CCN(c2cccc(Cl)c2)CC1 + Cl: -29.8; -29.1
- O=P(O)(O)c1ccc(Cl)o1 + ClCl → O=P(O)(O)c1oc(Cl)cc1Cl + Cl: -23.7; -23.6
- O=P(O)(O)c1ccc(Cl)o1 + ClCl → O=P(O)(O)c1cc(Cl)c(Cl)o1 + Cl: -24.8; -24.3
- O=P(O)(O)c1ccc(Cl)o1 + O[N+](=O)[O-] → O=[N+]([O-])c1cc(Cl)oc1P(=O)(O)O + O: -24.7; -22.4
- O=P(O)(O)c1ccc(Cl)o1 + O[N+](=O)[O-] → O=[N+]([O-])c1cc(P(=O)(O)O)oc1Cl + O: -22.9; -21.5